Effects of one substituent (calculated, isolated molecules, 298.15 K, from a machine-learned potential, ±0.5 kcal/mol):

**Bond dissociation enthalpy**

substituent: molecule, product, bond dissociation enthalpy (kcal/mol)
aminomethyl: CC(C)C(CCN)C(=O)O, CC(C)[CH]C(=O)O + [CH2]CN, 82.3
H: CC(C)C(C)C(=O)O, CC(C)[CH]C(=O)O + [CH3], 82.4
dimethylamino: CC(C)C(CN(C)C)C(=O)O, CC(C)[CH]C(=O)O + [CH2]N(C)C, 75.7
bromo: CC(C)C(CBr)C(=O)O, CC(C)[CH]C(=O)O + [CH2]Br, 81.6
2-oxopropyl: CC(=O)CCC(C(=O)O)C(C)C, [CH2]CC(C)=O + CC(C)[CH]C(=O)O, 82.7
ethyl: CCCC(C(=O)O)C(C)C, [CH2]CC + CC(C)[CH]C(=O)O, 82.0

methyl: CC(NC(=O)c1ccccc1)C(N)=O, CC([N]C(=O)c1ccccc1)C(N)=O + [H], 106.8
cyclopropyl: NC(=O)C(NC(=O)c1ccccc1)C1CC1, NC(=O)C([N]C(=O)c1ccccc1)C1CC1 + [H], 107.4
H: NC(=O)CNC(=O)c1ccccc1, NC(=O)C[N]C(=O)c1ccccc1 + [H], 107.0
acetoxy: CC(=O)OC(NC(=O)c1ccccc1)C(N)=O, CC(=O)OC([N]C(=O)c1ccccc1)C(N)=O + [H], 111.3
vinyl: C=CC(NC(=O)c1ccccc1)C(N)=O, C=CC([N]C(=O)c1ccccc1)C(N)=O + [H], 106.7
acetamido: CC(=O)NC(NC(=O)c1ccccc1)C(N)=O, CC(=O)NC([N]C(=O)c1ccccc1)C(N)=O + [H], 107.2
acetyl: CC(=O)C(NC(=O)c1ccccc1)C(N)=O, CC(=O)C([N]C(=O)c1ccccc1)C(N)=O + [H], 110.7
hydroxy: NC(=O)C(O)NC(=O)c1ccccc1, NC(=O)C(O)[N]C(=O)c1ccccc1 + [H], 109.2
ethyl: CCC(NC(=O)c1ccccc1)C(N)=O, CCC([N]C(=O)c1ccccc1)C(N)=O + [H], 106.5
aminomethyl: NCC(NC(=O)c1ccccc1)C(N)=O, NCC([N]C(=O)c1ccccc1)C(N)=O + [H], 110.3
amino: NC(=O)C(N)NC(=O)c1ccccc1, NC(=O)C(N)[N]C(=O)c1ccccc1 + [H], 111.1
trifluoromethyl: NC(=O)C(NC(=O)c1ccccc1)C(F)(F)F, NC(=O)C([N]C(=O)c1ccccc1)C(F)(F)F + [H], 109.3
isopropyl: CC(C)C(NC(=O)c1ccccc1)C(N)=O, CC(C)C([N]C(=O)c1ccccc1)C(N)=O + [H], 106.1
carboxy: NC(=O)C(NC(=O)c1ccccc1)C(=O)O, NC(=O)C([N]C(=O)c1ccccc1)C(=O)O + [H], 110.3
tert-butyl: CC(C)(C)C(NC(=O)c1ccccc1)C(N)=O, CC(C)(C)C([N]C(=O)c1ccccc1)C(N)=O + [H], 106.2
dimethylamino: CN(C)C(NC(=O)c1ccccc1)C(N)=O, CN(C)C([N]C(=O)c1ccccc1)C(N)=O + [H], 108.3
cyano: N#CC(NC(=O)c1ccccc1)C(N)=O, N#CC([N]C(=O)c1ccccc1)C(N)=O + [H], 109.1
ethynyl: C#CC(NC(=O)c1ccccc1)C(N)=O, C#CC([N]C(=O)c1ccccc1)C(N)=O + [H], 108.9
chloro: NC(=O)C(Cl)NC(=O)c1ccccc1, NC(=O)C(Cl)[N]C(=O)c1ccccc1 + [H], 108.7
bromo: NC(=O)C(Br)NC(=O)c1ccccc1, NC(=O)C(Br)[N]C(=O)c1ccccc1 + [H], 108.9

**Deprotonation enthalpy**

substituent: molecule, product, deprotonation enthalpy (kcal/mol)
allyl: C=CCc1cc(NC(C)=O)[nH]n1, C=CCc1cc(NC(C)=O)[n-]n1, 344.5
bromo: CC(=O)Nc1cc(Br)n[nH]1, CC(=O)Nc1cc(Br)n[n-]1, 336.6
H: CC(=O)Nc1ccn[nH]1, CC(=O)Nc1ccn[n-]1, 345.7
formyl: CC(=O)Nc1cc(C=O)n[nH]1, CC(=O)Nc1cc(C=O)n[n-]1, 332.9
ethyl: CCc1cc(NC(C)=O)[nH]n1, CCc1cc(NC(C)=O)[n-]n1, 345.4
mercapto: CC(=O)Nc1cc(S)n[nH]1, CC(=O)Nc1cc(S)n[n-]1, 340.2
dimethylamino: CC(=O)Nc1cc(N(C)C)n[nH]1, CC(=O)Nc1cc(N(C)C)n[n-]1, 345.7
amino: CC(=O)Nc1cc(N)n[nH]1, CC(=O)Nc1cc(N)n[n-]1, 347.0
vinyl: C=Cc1cc(NC(C)=O)[nH]n1, C=Cc1cc(NC(C)=O)[n-]n1, 341.7
fluoro: CC(=O)Nc1cc(F)n[nH]1, CC(=O)Nc1cc(F)n[n-]1, 340.0
phenyl: CC(=O)Nc1cc(-c2ccccc2)n[nH]1, CC(=O)Nc1cc(-c2ccccc2)n[n-]1, 339.8
trifluoromethyl: CC(=O)Nc1cc(C(F)(F)F)n[nH]1, CC(=O)Nc1cc(C(F)(F)F)n[n-]1, 333.7
hydroxy: CC(=O)Nc1cc(O)n[nH]1, CC(=O)Nc1cc(O)n[n-]1, 344.2